Bonds broken and formed (calculated, gas phase, 298.15 K, bond dissociation enthalpies in kJ/mol, from a machine-learned potential, ±2 kJ/mol):

C=CC1CCN(C2CC2)C(=O)C1 + hydrogen chloride (Cl) → C=CC1CC(=O)N(C2CC2)C(Cl)C1 + hydrogen ([H][H]); broken C-H in C=CC1CCN(C2CC2)C(=O)C1 381.9, Cl-H in hydrogen chloride (Cl) 431.1; formed C-Cl in C=CC1CC(=O)N(C2CC2)C(Cl)C1 334.0, H-H in hydrogen ([H][H]) 435.4; ΔH 813.0 - 769.4 = 43.6 kJ/mol